Electron affinities of radicals (computed, isolated molecules, 298.15 K, from a machine-learned potential, ±0.5 kcal/mol)

radical,anion,electron affinity (kcal/mol)
C[Si](C)(C)C(=O)[CH]C#N,C[Si](C)(C)C(=O)[CH-]C#N,68.7